Isomers (calculated, gas phase, 298.15 K, ±0.3 kcal/mol)

C4H6Br2:

isomer	ΔH relative to the lowest isomer listed (kcal/mol)
C=C[C@@H](Br)CBr	0.0
BrC/C=C/CBr	0.0

C6H7NO5:

isomer	ΔH relative to the lowest isomer listed (kcal/mol)
CC(=O)CC(=O)O/N=C/C(=O)O	0.0
CC(=O)CC(=O)O/N=C\C(=O)O	1.9